# Vibrations of O=C(N[C@H]1CCOCO1)c1ccccc1, C11H13NO3 (computed, isolated molecules, harmonic)

Vibrational wavenumbers, cm⁻¹: 30, 40, 58, 73, 143, 179, 227, 263, 272, 358, 396, 404, 411, 446, 459, 495, 508, 572, 625, 677, 693, 703, 724, 810, 847, 864, 882, 916, 946, 949, 996, 1013, 1013, 1018, 1047, 1064, 1093, 1099, 1116, 1137, 1164, 1175, 1194, 1200, 1231, 1240, 1274, 1290, 1328, 1338, 1352, 1355, 1369, 1400, 1426, 1442, 1476, 1481, 1509, 1521, 1526, 1555, 1629, 1653, 1725, 2966, 2997, 3024, 3058, 3118, 3130, 3159, 3180, 3188, 3198, 3207, 3214, 3647
Zero-point energy: 145.1 kcal/mol
Entropy at 298.15 K (vibrations below 60 cm^-1 counted as 60): 473.8 J/(mol K)
Rotational constants (GHz): 1.897, 0.259, 0.239